**Calculated effects of one substituent (gas phase, 298.15 K, ±0.02 eV)**

Bond dissociation enthalpy

substituent	molecule	product	bond dissociation enthalpy (eV)
amino	NC=C=CC1CC1	NC=C=[C]C1CC1 + [H]	3.628
carboxy	O=C(O)C=C=CC1CC1	O=C(O)C=C=[C]C1CC1 + [H]	3.685
phenoxy	C(=COc1ccccc1)=CC1CC1	[C](=C=COc1ccccc1)C1CC1 + [H]	3.727
dihydroxyboryl	OB(O)C=C=CC1CC1	OB(O)C=C=[C]C1CC1 + [H]	3.731
cyclobutyl	C(=CC1CCC1)=CC1CC1	[C](=C=CC1CCC1)C1CC1 + [H]	3.758
carboxymethyl	O=C(O)CC=C=CC1CC1	O=C(O)CC=C=[C]C1CC1 + [H]	3.765
methoxymethyl	COCC=C=CC1CC1	COCC=C=[C]C1CC1 + [H]	3.781
H	C=C=CC1CC1	C=C=[C]C1CC1 + [H]	3.788

Proton affinity

substituent	molecule	product	proton affinity (eV)
methylsulfonyl	COCN(C=O)CS(C)(=O)=O	COCN(C=[OH+])CS(C)(=O)=O	8.883
H	COCN(C)C=O	COCN(C)C=[OH+]	9.170
ethyl	CCCN(C=O)COC	CCCN(C=[OH+])COC	9.285
2-furyl	COCN(C=O)Cc1ccco1	COCN(C=[OH+])Cc1ccco1	9.291
cyclopropyl	COCN(C=O)CC1CC1	COCN(C=[OH+])CC1CC1	9.296
trimethylsilyl	COCN(C=O)C[Si](C)(C)C	COCN(C=[OH+])C[Si](C)(C)C	9.417